Tautomers (computed, gas phase, 298.15 K, ±2 kJ/mol)

tautomer A: tautomer B, ΔH (A to B) (kJ/mol), ΔG (A to B) (kJ/mol), B at equilibrium (%)
- CSC=C(O)C=CCC(C)(C)C: CSCC(=O)C=CCC(C)(C)C, -20.9, -21.7, >99
- CSCC(=O)CC=CC(C)(C)C: CSCC(=O)C=CCC(C)(C)C, -8.6, -8.9, 97
- CSCC(O)=CC=CC(C)(C)C: CSCC(=O)C=CCC(C)(C)C, -37.0, -36.9, >99
- CSC=C(O)CC=CC(C)(C)C: CSCC(=O)C=CCC(C)(C)C, -35.9, -37.1, >99